Geometry, calculated (isolated molecules, Å, at the energy minimum):

COC(=O)[C@H]1CCC[C@@H](CN)O1, C8H15NO3

Rotational constants (GHz): 1.528, 0.573, 0.444

27
C8H15NO3
C -3.85 1.91 0.09
O -2.85 0.94 0.42
C -1.64 1.19 -0.11
O -1.39 2.15 -0.79
C -0.68 0.08 0.26
C -1.04 -1.22 -0.46
C -0.01 -2.29 -0.12
C 1.40 -1.76 -0.39
C 1.61 -0.43 0.32
C 2.94 0.21 -0.00
N 3.08 1.44 0.77
O 0.61 0.51 -0.08
H -3.98 1.98 -0.99
H -4.76 1.57 0.57
H -3.56 2.89 0.47
H -0.75 -0.08 1.34
H -1.04 -1.02 -1.53
H -2.04 -1.53 -0.17
H -0.20 -3.19 -0.69
H -0.10 -2.55 0.94
H 1.54 -1.61 -1.46
H 2.15 -2.48 -0.04
H 1.54 -0.57 1.41
H 2.98 0.36 -1.09
H 3.74 -0.48 0.27
H 2.33 2.07 0.52
H 3.95 1.91 0.53

C=C[C@H](CC(=O)O)O/C=C\Cc1ccccc1, C14H16O3

Rotational constants (GHz): 0.790, 0.350, 0.282

33
C14H16O3
C -1.70 -1.93 3.87
C -0.99 -2.07 2.75
C -1.14 -1.18 1.56
C -1.58 -1.93 0.31
C -1.69 -0.93 -0.81
O -2.42 0.03 -0.78
O -0.86 -1.20 -1.83
O 0.12 -0.60 1.21
C 0.49 0.49 1.94
C 1.51 1.25 1.54
C 2.29 0.96 0.29
C 1.56 1.19 -1.01
C 2.08 0.63 -2.18
C 1.45 0.81 -3.41
C 0.27 1.55 -3.48
C -0.26 2.11 -2.32
C 0.38 1.92 -1.10
H -1.58 -2.59 4.71
H -2.44 -1.14 3.96
H -0.25 -2.86 2.67
H -1.86 -0.39 1.77
H -2.56 -2.37 0.49
H -0.86 -2.71 0.07
H -0.88 -0.44 -2.43
H -0.07 0.67 2.85
H 1.77 2.10 2.16
H 2.63 -0.08 0.31
H 3.20 1.57 0.29
H 2.99 0.04 -2.13
H 1.87 0.37 -4.30
H -0.23 1.69 -4.43
H -1.18 2.67 -2.36
H -0.05 2.34 -0.20

C=Cc1ccc(CC)nn1, C8H10N2

Rotational constants (GHz): 4.221, 0.723, 0.655

20
C8H10N2
C -2.60 3.01 0.53
C -1.80 2.50 -0.41
C -1.03 1.25 -0.31
C -1.01 0.45 0.84
C -0.26 -0.70 0.80
C 0.43 -0.99 -0.39
C 1.31 -2.20 -0.52
C 2.74 -1.89 -0.09
N 0.38 -0.19 -1.45
N -0.35 0.93 -1.41
H -2.75 2.53 1.48
H -3.13 3.93 0.35
H -1.68 3.00 -1.36
H -1.56 0.72 1.73
H -0.19 -1.37 1.64
H 0.90 -3.01 0.08
H 1.29 -2.51 -1.56
H 2.78 -1.60 0.96
H 3.38 -2.77 -0.22
H 3.15 -1.08 -0.69

N[C@H]1CC[C@H]2CNS[C@H]2[C@H](C(F)(F)F)CC1, C10H17F3N2S

Rotational constants (GHz): 0.569, 0.416, 0.265

33
C10H17F3N2S
N -2.51 -2.33 -1.21
C -1.39 -1.54 -0.69
C -0.81 -0.77 -1.87
C 0.15 0.37 -1.52
C 1.29 -0.04 -0.58
C 2.66 0.30 -1.19
N 2.79 1.75 -1.18
S 2.24 2.26 0.38
C 1.29 0.72 0.76
C -0.07 0.96 1.41
C 0.11 1.57 2.78
F 0.68 0.71 3.64
F 0.87 2.67 2.77
F -1.07 1.93 3.32
C -0.92 -0.32 1.57
C -1.91 -0.66 0.45
H -2.22 -2.86 -2.02
H -2.82 -3.00 -0.52
H -0.61 -2.18 -0.27
H -0.29 -1.48 -2.52
H -1.65 -0.36 -2.44
H -0.42 1.20 -1.10
H 0.57 0.75 -2.45
H 1.24 -1.11 -0.37
H 3.46 -0.12 -0.59
H 2.75 -0.07 -2.21
H 2.15 2.14 -1.86
H 1.90 0.15 1.47
H -0.63 1.71 0.84
H -1.50 -0.21 2.48
H -0.25 -1.16 1.75
H -2.73 -1.22 0.91
H -2.37 0.24 0.04

N[C@H]1CC[C@H]2CNS[C@@H]2[C@@H](C(F)(F)F)CC1, C10H17F3N2S

Rotational constants (GHz): 0.557, 0.432, 0.272

33
C10H17F3N2S
N 2.94 0.03 1.01
C 2.05 1.11 0.58
C 1.84 1.00 -0.92
C 0.98 -0.16 -1.40
C -0.53 0.12 -1.29
C -1.22 0.08 -2.66
N -2.65 0.21 -2.45
S -3.03 -0.83 -1.13
C -1.33 -0.84 -0.40
C -1.29 -0.48 1.09
C -1.98 -1.55 1.92
F -3.20 -1.85 1.48
F -1.28 -2.70 1.91
F -2.11 -1.18 3.20
C 0.13 -0.31 1.65
C 0.78 1.08 1.44
H 3.84 0.13 0.57
H 3.10 0.08 2.01
H 2.50 2.10 0.76
H 1.42 1.94 -1.29
H 2.83 0.92 -1.38
H 1.21 -0.36 -2.45
H 1.25 -1.07 -0.85
H -0.69 1.13 -0.91
H -1.03 -0.89 -3.14
H -0.86 0.87 -3.32
H -2.85 1.16 -2.15
H -0.93 -1.85 -0.52
H -1.87 0.43 1.25
H 0.09 -0.50 2.72
H 0.78 -1.08 1.24
H 1.04 1.48 2.42
H 0.06 1.79 1.02